Effects of one substituent, computed (isolated molecules, 298.15 K, from a machine-learned potential, ±2 kJ/mol):

Bond dissociation enthalpy

| substituent | molecule | product | bond dissociation enthalpy (kJ/mol) |
| --- | --- | --- | --- |
| bromo | OCCc1cccc(Br)c1 | OCCc1c[c]cc(Br)c1 + [H] | 471.8 |
| aminomethyl | NCc1cccc(CCO)c1 | NCc1c[c]cc(CCO)c1 + [H] | 469.8 |
| ethyl | CCc1cccc(CCO)c1 | CCc1c[c]cc(CCO)c1 + [H] | 470.4 |
| chloro | OCCc1cccc(Cl)c1 | OCCc1c[c]cc(Cl)c1 + [H] | 472.2 |
| isopropyl | CC(C)c1cccc(CCO)c1 | CC(C)c1c[c]cc(CCO)c1 + [H] | 470.3 |

Proton affinity

| substituent | molecule | product | proton affinity (kJ/mol) |
| --- | --- | --- | --- |
| methylsulfonyl | C[Si](C)(C)C(=O)CC(=O)S(C)(=O)=O | C[Si](C)(C)C(=[OH+])CC(=O)S(C)(=O)=O | 866.7 |
| H | C[Si](C)(C)C(=O)CC=O | C[Si](C)(C)C(=[OH+])CC=O | 869.5 |
| methoxymethyl | COCC(=O)CC(=O)[Si](C)(C)C | COCC(=O)CC(=[OH+])[Si](C)(C)C | 896.7 |
| fluoro | C[Si](C)(C)C(=O)CC(=O)F | C[Si](C)(C)C(=[OH+])CC(=O)F | 840.5 |
| bromo | C[Si](C)(C)C(=O)CC(=O)Br | C[Si](C)(C)C(=[OH+])CC(=O)Br | 846.6 |